## Weakest bonds, computed (isolated molecules, 298.15 K, from a machine-learned potential, ±0.5 kcal/mol)

| molecule | weakest bond | bond dissociation enthalpy (kcal/mol) |
| --- | --- | --- |
| COC(=O)C1CCN([N+](=O)[O-])C1 | N-N | 45.9 |
| COOCC(O)CC(=O)O | O-O | 39.7 |
| O=C(O)CCC(=O)OO[N+](=O)[O-] | N-O | 29.4 |